## Calculated effects of one substituent (gas phase, 298.15 K, ±1.9 kJ/mol)

### Bond dissociation enthalpy

substituent: molecule | product | bond dissociation enthalpy (kJ/mol)
H: 2-(4-chlorophenyl)pyridine, Clc1ccc(-c2ccccn2)cc1 | Clc1ccc(-c2ccc[c]n2)cc1 + [H] | 447.8
acetyl: CC(=O)c1cccnc1-c1ccc(Cl)cc1 | CC(=O)c1cc[c]nc1-c1ccc(Cl)cc1 + [H] | 449.0
cyclobutyl: Clc1ccc(-c2ncccc2C2CCC2)cc1 | Clc1ccc(-c2n[c]ccc2C2CCC2)cc1 + [H] | 449.6
trifluoromethyl: FC(F)(F)c1cccnc1-c1ccc(Cl)cc1 | FC(F)(F)c1cc[c]nc1-c1ccc(Cl)cc1 + [H] | 449.7
methylsulfonyl: CS(=O)(=O)c1cccnc1-c1ccc(Cl)cc1 | CS(=O)(=O)c1cc[c]nc1-c1ccc(Cl)cc1 + [H] | 450.1
mercapto: Sc1cccnc1-c1ccc(Cl)cc1 | Sc1cc[c]nc1-c1ccc(Cl)cc1 + [H] | 450.6
acetamido: CC(=O)Nc1cccnc1-c1ccc(Cl)cc1 | CC(=O)Nc1cc[c]nc1-c1ccc(Cl)cc1 + [H] | 452.6

phenyl: CC(C)CC(O)Cc1ccccc1 | CC(C)C[CH]O + [CH2]c1ccccc1 | 317.9
ethynyl: C#CCC(O)CC(C)C | C#C[CH2] + CC(C)C[CH]O | 322.2
dimethylamino: CC(C)CC(O)CN(C)C | CC(C)C[CH]O + [CH2]N(C)C | 338.0
methylthio: CSCC(O)CC(C)C | [CH2]SC + CC(C)C[CH]O | 339.1
amino: CC(C)CC(O)CN | CC(C)C[CH]O + [CH2]N | 343.2
mercapto: CC(C)CC(O)CS | CC(C)C[CH]O + [CH2]S | 345.0
carboxy: CC(C)CC(O)CC(=O)O | CC(C)C[CH]O + [CH2]C(=O)O | 348.9
acetyl: CC(=O)CC(O)CC(C)C | [CH2]C(C)=O + CC(C)C[CH]O | 349.8
cyclopropyl: CC(C)CC(O)CC1CC1 | CC(C)C[CH]O + [CH2]C1CC1 | 353.0
methoxycarbonyl: COC(=O)CC(O)CC(C)C | [CH2]C(=O)OC + CC(C)C[CH]O | 358.1
carbamoyl: CC(C)CC(O)CC(N)=O | CC(C)C[CH]O + [CH2]C(N)=O | 358.2
methyl: CCC(O)CC(C)C | [CH2]C + CC(C)C[CH]O | 358.5
isopropyl: CC(C)CC(O)CC(C)C | [CH2]C(C)C + CC(C)C[CH]O | 359.4
H: CC(C)CC(C)O | CC(C)C[CH]O + [CH3] | 362.9
chloro: CC(C)CC(O)CCl | CC(C)C[CH]O + [CH2]Cl | 363.8
bromo: CC(C)CC(O)CBr | CC(C)C[CH]O + [CH2]Br | 365.2
aminomethyl: CC(C)CC(O)CCN | CC(C)C[CH]O + [CH2]CN | 369.2
hydroxymethyl: CC(C)CC(O)CCO | CC(C)C[CH]O + [CH2]CO | 370.1
trifluoromethyl: CC(C)CC(O)CC(F)(F)F | CC(C)C[CH]O + [CH2]C(F)(F)F | 371.8
fluoro: CC(C)CC(O)CF | CC(C)C[CH]O + [CH2]F | 375.1

### Deprotonation enthalpy

substituent: molecule | product | deprotonation enthalpy (kJ/mol)
nitro: CSCOC[N+](=O)[O-] | CSCO[CH-][N+](=O)[O-] | 1475.3
formyl: CSCOCC=O | CSCO[CH-]C=O | 1497.3
acetyl: CSCOCC(C)=O | CSCO[CH-]C(C)=O | 1510.4
methylsulfonyl: CSCOCS(C)(=O)=O | CSCO[CH-]S(C)(=O)=O | 1524.2
carboxy: CSCOCC(=O)O | CSCO[CH-]C(=O)O | 1527.7
methoxycarbonyl: COC(=O)COCSC | COC(=O)[CH-]OCSC | 1534.0
cyano: CSCOCC#N | CSCO[CH-]C#N | 1547.9